**Bond dissociation enthalpies of CCC(C)(O)C#N (calculated, gas phase, 298.15 K, from a machine-learned potential, ±0.4 kcal/mol)**

bond,radicals formed,bond dissociation enthalpy (kcal/mol)
C-C,[CH3] + [CH2]C(C)(O)C#N,91.9
C-C,[CH2]C + C[C](O)C#N,77.2
C-C,CC[C](O)C#N + [CH3],78.4
C-O,CC[C](C)C#N + [OH],85.2
C-C,CC[C](C)O + [C]#N,113.9
C-H,[CH2]CC(C)(O)C#N + [H],101.0
C-H,C[CH]C(C)(O)C#N + [H],100.3
C-H,[CH2]C(O)(C#N)CC + [H],103.4
O-H,CCC(C)([O])C#N + [H],107.7